## Enthalpies of isomers (calculated, gas phase, 298.15 K)

### C8H11NO2 (±2 kJ/mol)

isomer: enthalpy above the lowest of these (kJ/mol)
- CCc1cncc(CO)c1O: 0.0
- NCc1ccc(O)c(CO)c1: 11.7
- N#C[C@H]1C[C@H](CO)CCC1=O: 28.9

### C7H13N3O (±0.9 kJ/mol)

- CC(C)[C@H]1CO[C@H](N=[N+]=[N-])C1: 0.0
- CC(C)[C@H]1CO[C@@H](N=[N+]=[N-])C1: 2.5

### C21H23NO2 (±1.4 kJ/mol)

- c1cc2ccc3nc(OC[C@]45CCCCC[C@H]4CC5)ccc3c2o1: 0.0
- c1cc2ccc3nc(OC[C@]45CCCCC[C@@H]4CC5)ccc3c2o1: 7.6

### C11H14N4OS2 (±3 kJ/mol)

- CC(C)(CNC(=O)Nc1nccs1)c1cncs1: 0.0
- CCSc1c(NCc2cnns2)cncc1OC: 248.9

### C11H17F3N2O (±1.1 kJ/mol)

- CC(C)(C)[C@H]1[C@H]2[C@@H]1N(C(F)(F)F)C[C@H]2C(N)=O: 0.0
- CC(C)(C)[C@H]1[C@@H]2[C@H]1N(C(F)(F)F)C[C@H]2C(N)=O: 41.4

### C11H13NO3 (±3 kJ/mol)

- CCc1cccc(C(=O)OCC(N)=O)c1: 0.0
- Cc1ccc(CC(=O)OC(=O)CN)cc1: 52.1
- COc1ccc(CC(=N)CC(=O)O)cc1: 92.4
- COc1ccc([C@](O)(C#N)CCO)cc1: 180.3
- CC(C)CC(=O)c1ccc([N+](=O)[O-])cc1: 333.3

### C8H14N2O3 (±2 kJ/mol)

- CC(=O)N[C@H]1C[C@@H](N(C)C)OC1=O: 0.0
- CC(=O)N[C@H]1C[C@@H](N(C)C)C(=O)O1: 14.2
- COC(=O)N1C[C@H](N(C)C)CC1=O: 31.3
- COC(=O)[C@H]1CN[C@](N)(C(C)=O)C1: 34.5
- CC(=O)O[C@H]1CC(=O)N(N(C)C)C1: 92.5
- COC(=O)[C@H]1CC(=O)N(N(C)C)C1: 112.7
- CO[C@H](O)Cc1c[nH]nc1CCO: 127.0
- CC(=O)ON1C[C@H](N(C)C)CC1=O: 180.3
- COC(=O)[C@H]1CCCN(/C=N/O)C1: 187.6
- CC(C)(C)N1C[C@H]([N+](=O)[O-])CC1=O: 243.4
- CC(C)(C)[C@H]1CC(=O)N([N+](=O)[O-])C1: 323.0
- CN1[C@H]2COCC[C@H]2C[C@@H]1[N+](=O)[O-]: 344.6

### C17H32F2O2Si (±1.3 kJ/mol)

- CO[C@H]1[C@H](CO)[C@]2(C(C)(C)C[Si](C)(C)C)C[C@@H](C(F)F)C[C@H]12: 0.0
- CO[C@H]1[C@H](CO)[C@@]2(C(C)(C)C[Si](C)(C)C)C[C@@H](C(F)F)C[C@@H]12: 12.9
- CO[C@H]1[C@H](CO)[C@]2(C(C)(C)C[Si](C)(C)C)C[C@H](C(F)F)C[C@@H]12: 153.4
- CO[C@H]1[C@H](CO)[C@@]2(C(C)(C)C[Si](C)(C)C)C[C@H](C(F)F)C[C@H]12: 157.5